Geometry (computed, gas phase, Å, at the energy minimum)

46
C15H25N3OSSi
C 1.1097 0.3702 2.2377
H -0.2023 -1.4906 -0.8460
O 1.7926 -1.8621 -2.2579
H -1.0156 0.7676 -0.2234
H 1.9477 0.8503 -0.9818
H 0.6640 -2.4518 -4.3034
C 1.1370 0.9600 -0.2602
H 1.1429 1.9962 0.0773
H -0.3662 1.4304 -1.7125
C 0.0470 -1.6605 -3.8868
H -2.6525 -1.7777 -4.6183
S -3.1572 -1.3910 -1.5992
H -1.7622 -0.0779 -3.0259
H -0.1789 -0.9342 -4.6709
C 1.7870 3.3342 2.5854
H 2.7036 3.0567 3.1074
H 2.1590 -2.6442 3.3860
H -0.9717 2.7929 0.9445
H 2.0010 -1.6511 -1.3317
N 1.9543 -1.1255 0.5377
H -0.9917 -2.9651 -2.5552
H 1.4548 4.2953 2.9819
C -1.1198 2.5339 1.9920
C 1.9310 -1.8361 2.7050
H 1.2246 -0.0345 -3.0279
C -1.2316 -2.1365 -3.2294
C -0.2038 0.6651 -0.9477
C 0.1329 1.8711 4.6758
H -1.8636 1.7379 2.0409
C 1.4157 0.0429 0.8974
C -0.2990 -0.7060 -1.5998
H -1.5373 3.4092 2.4936
C 1.3858 -0.6344 3.1526
Si 0.4640 2.0428 2.8469
H -3.4058 -3.6337 -2.5139
H -4.4375 -2.4932 -3.4090
H 1.0386 1.6387 5.2371
H -0.6063 1.0966 4.8842
H 1.1932 -0.5040 4.2090
H 2.0337 3.4767 1.5334
C 0.7818 -0.9845 -2.7016
N 2.2170 -2.0742 1.4330
H -0.2593 2.8127 5.0633
N -2.4114 -2.5245 -3.9754
C -3.4539 -2.6532 -2.9793
C -1.5914 -0.9351 -2.3647

Structure: C[Si](C)(C)c1ccnnc1CC[C@H]1[C@@H]2SCN[C@H]2C[C@@H]1O